Enthalpies of isomers, computed (isolated molecules, 298.15 K)

C6H14N2 (±0.008 eV)

isomer,enthalpy above the lowest of these (eV)
C/N=N\CC(C)(C)C,0.350
C/N=N/CC(C)(C)C,0.000

C5H4N6O2S (±0.03 eV)

isomer,enthalpy above the lowest of these (eV)
N[C@H](C(=O)c1nnno1)c1ncns1,1.017
NS(=O)(=O)c1ncnc2nnncc12,1.012
NC(=O)ONc1ncnc2snnc12,0.000

C11H12O (±0.01 eV)

isomer,enthalpy above the lowest of these (eV)
C(=C\C1CC1)/Oc1ccccc1,0.060
C(=C/C1CC1)/Oc1ccccc1,0.000

C8H15Cl (±0.008 eV)

isomer,enthalpy above the lowest of these (eV)
CC(C)(C)C/C=C\CCl,0.049
CC(C)(C)C/C=C/CCl,0.000